A distorted molecule, calculated positions (Å), relaxed positions (Å), forces (eV/Å, ±0.009) and work on the way back, half of force times distance (eV). Atoms in the order of the SMILES, hydrogens last

OCC#Cc1cccs1

15
positions, relaxed positions, forces, work
O 0.789 1.758 3.436 0.798 1.746 3.437 1.081 -0.499 -0.360 0.008
C -0.330 0.963 3.088 -0.320 0.946 3.093 0.354 -1.294 0.397 0.014
C -0.303 0.470 1.706 -0.272 0.456 1.715 0.387 -0.808 -1.932 0.003
C -0.186 0.025 0.559 -0.189 0.051 0.578 -0.425 1.392 3.412 0.051
C -0.122 -0.453 -0.735 -0.102 -0.433 -0.748 0.109 1.068 -2.135 0.026
C -0.084 0.322 -1.913 -0.052 0.292 -1.915 0.487 -3.329 0.017 0.058
C 0.066 -0.508 -3.092 0.036 -0.530 -3.065 -0.586 -0.393 2.448 0.046
C 0.064 -1.841 -2.774 0.050 -1.862 -2.756 0.074 -0.287 0.769 0.009
S -0.031 -2.124 -1.037 -0.040 -2.126 -1.071 0.025 -0.161 -1.536 0.026
H 1.616 1.273 3.188 1.590 1.275 3.169 -1.275 0.603 0.301 0.014
H -0.405 0.068 3.775 -0.416 0.092 3.769 -0.022 0.842 -0.637 0.012
H -1.209 1.567 3.231 -1.195 1.577 3.233 -0.242 0.306 0.173 0.000
H -0.047 1.354 -1.924 -0.078 1.370 -1.929 -0.117 1.836 0.122 0.016
H 0.078 -0.167 -4.081 0.085 -0.155 -4.075 0.118 0.538 -1.144 0.000
H 0.107 -2.695 -3.438 0.105 -2.699 -3.431 0.029 0.184 0.106 0.000

Sum of the work: 0.283 eV. Energy above the relaxed shape: 0.288 eV